**Computed electron affinities of radicals (gas phase, 298.15 K, ±2 kJ/mol)**

{"radical": "[O]C(=O)N(O)Oc1ccccc1", "anion": "O=C([O-])N(O)Oc1ccccc1", "electron_affinity_kj_per_mol": 440}